# Enthalpies of isomers (computed, gas phase, 298.15 K)

## C10H19NO (±0.01 eV)

| isomer | enthalpy above the lowest of these (eV) |
| --- | --- |
| C1CO[C@H]2CCCNCC[C@H]2C1 | 0.006 |
| C1CO[C@H]2CCCNCC[C@@H]2C1 | 0.000 |

## C13H14N4O4 (±0.04 eV)

| isomer | enthalpy above the lowest of these (eV) |
| --- | --- |
| O=C(Oc1ccccn1)N1CCO[C@H]1COc1cnc[nH]1 | 1.118 |
| O=C(N[C@H]1COCOc2ncncc21)OCc1ccc[nH]1 | 0.662 |
| CC(=O)Nc1ncc2oc(C(=O)OC3CCCC3)nc2n1 | 0.000 |

## C9H12O2 (±0.009 eV)

| isomer | enthalpy above the lowest of these (eV) |
| --- | --- |
| C#CC/C=C/OCC(=C)CO | 0.029 |
| C#CC/C=C\OCC(=C)CO | 0.000 |